Isomers of C9H14O4, computed (isolated molecules, 298.15 K, ±1 kJ/mol)

isomer: enthalpy above the lowest of these (kJ/mol)
COC(=O)[C@H]1CCCC[C@@H]1C(=O)O: 0
COC(=O)[C@H]1CCCC[C@H]1C(=O)O: 7